# Calculated bond dissociation enthalpy by substituent (gas phase, 298.15 K, machine-learned potential, ±2 kJ/mol)

substituent: molecule; product; bond dissociation enthalpy (kJ/mol)
phenyl: C=Cc1cccc(C(=O)NCc2ccccc2)c1; C=Cc1cccc(C(=O)[N]Cc2ccccc2)c1 + [H]; 444
bromo: C=Cc1cccc(C(=O)NCBr)c1; C=Cc1cccc(C(=O)[N]CBr)c1 + [H]; 448
hydroxy: C=Cc1cccc(C(=O)NCO)c1; C=Cc1cccc(C(=O)[N]CO)c1 + [H]; 449
formyl: C=Cc1cccc(C(=O)NCC=O)c1; C=Cc1cccc(C(=O)[N]CC=O)c1 + [H]; 455
methylsulfonyl: C=Cc1cccc(C(=O)NCS(C)(=O)=O)c1; C=Cc1cccc(C(=O)[N]CS(C)(=O)=O)c1 + [H]; 456

formyl: CS(=O)(=O)CC(O)CC=O; CS(=O)(=O)CC(O)[CH]C=O + [H]; 387
hydroxy: CS(=O)(=O)CC(O)CO; CS(=O)(=O)CC(O)[CH]O + [H]; 399
carboxy: CS(=O)(=O)CC(O)CC(=O)O; CS(=O)(=O)CC(O)[CH]C(=O)O + [H]; 402
chloro: CS(=O)(=O)CC(O)CCl; CS(=O)(=O)CC(O)[CH]Cl + [H]; 417
H: CC(O)CS(C)(=O)=O; [CH2]C(O)CS(C)(=O)=O + [H]; 431

propynyl: CC#CC(O)(O)CSC; CC#C[C](O)CSC + [OH]; 368
carbamoyl: CSCC(O)(O)C(N)=O; CSC[C](O)C(N)=O + [OH]; 369
trimethylsilyl: CSCC(O)(O)[Si](C)(C)C; CSC[C](O)[Si](C)(C)C + [OH]; 379
methylthio: CSCC(O)(O)SC; CSC[C](O)SC + [OH]; 408
H: CSCC(O)O; CSC[CH]O + [OH]; 413